Calculated acidities (gas phase, 298.15 K, ±0.5 kcal/mol)

CC(=O)NCC(C)C(C)C:

ion formed: atom, deprotonation enthalpy (kcal/mol)
CC(=O)[N-]CC(C)C(C)C: N, 358.7
[CH2-]C(=O)NCC(C)C(C)C: C, 375.7

CC(=O)Oc1ccc(C)o1:

[CH2-]C(=O)Oc1ccc(C)o1: C, 361.0